## Bonds broken and formed (computed, isolated molecules, 298.15 K, bond dissociation enthalpies in kcal/mol, ±0.6 kcal/mol)

C#CCC(CCc1ccccc1)C(=O)O + Br → O=C(O)Br + C#CCCCCc1ccccc1; broken C-C in C#CCC(CCc1ccccc1)C(=O)O 91.7, Br-H in Br 87.2; formed C-Br in O=C(O)Br 68.8, C-H in C#CCCCCc1ccccc1 99.6; ΔH 178.9 - 168.4 = 10.5 kcal/mol